A molecule relaxed and distorted, computed positions (Å). Atoms in the order of the SMILES, hydrogens last

# C=C[C@H](CO)S/C=C/C(=C)C

Relaxed:
{"atoms": ["C", "C", "C", "C", "O", "S", "C", "C", "C", "C", "C", "H", "H", "H", "H", "H", "H", "H", "H", "H", "H", "H", "H", "H", "H"],
 "positions": [[-3.012, 0.389, -0.263], [-2.494, 0.832, 0.883], [-1.369, 1.811, 1.005], [-0.926, 2.456, -0.299], [0.052, 3.449, -0.088], [0.057, 1.041, 1.859], [0.433, -0.25, 0.74], [1.692, -0.652, 0.509], [2.048, -1.799, -0.322], [3.338, -2.129, -0.479], [0.948, -2.577, -0.983], [-2.654, 0.723, -1.226], [-3.825, -0.321, -0.26], [-2.885, 0.46, 1.823], [-1.653, 2.604, 1.702], [-0.562, 1.686, -0.987], [-1.777, 2.954, -0.762], [0.756, 3.042, 0.429], [-0.418, -0.755, 0.3], [2.514, -0.111, 0.966], [4.122, -1.56, 0.002], [3.632, -2.97, -1.091], [1.358, -3.392, -1.574], [0.359, -1.936, -1.641], [0.266, -2.995, -0.242]]}

1.923 eV higher:
{"atoms": ["C", "C", "C", "C", "O", "S", "C", "C", "C", "C", "C", "H", "H", "H", "H", "H", "H", "H", "H", "H", "H", "H", "H", "H", "H"],
 "positions": [[-3.012, 0.389, -0.263], [-2.494, 0.832, 0.883], [-1.369, 1.811, 1.005], [-0.926, 2.456, -0.299], [0.052, 3.449, -0.088], [-0.056, 1.428, 2.195], [0.433, -0.25, 0.74], [1.692, -0.652, 0.509], [2.048, -1.799, -0.322], [3.338, -2.129, -0.479], [0.948, -2.577, -0.983], [-2.654, 0.723, -1.226], [-3.825, -0.321, -0.26], [-2.885, 0.46, 1.823], [-1.653, 2.604, 1.702], [-0.562, 1.686, -0.987], [-1.777, 2.954, -0.762], [0.756, 3.042, 0.429], [-0.418, -0.755, 0.3], [2.514, -0.111, 0.966], [4.122, -1.56, 0.002], [3.632, -2.97, -1.091], [1.358, -3.392, -1.574], [0.359, -1.936, -1.641], [0.266, -2.995, -0.242]]}